Conformers, computed (gas phase, atoms numbered as in the SMILES, hydrogens last, ±0.1 kcal/mol):

C#CCC(=O)C[C@H](O)C(=C)C:

conformer	shape	energy above the lowest (kcal/mol)
1	C2-C3-C4-O5 -125°; C3-C4-C6-C7 -173°; C4-C6-C7-O8 -62°; C6-C7-O8-H18 63°; C6-C7-C9-C10 -104°; hydrogen bond O8-H···O5 2.09 Å	0.00
2	C2-C3-C4-O5 -148°; C3-C4-C6-C7 175°; C4-C6-C7-O8 -58°; C6-C7-O8-H18 67°; C6-C7-C9-C10 -5°; hydrogen bond O8-H···O5 2.11 Å	0.23
3	C2-C3-C4-O5 150°; C3-C4-C6-C7 -170°; C4-C6-C7-O8 -61°; C6-C7-O8-H18 64°; C6-C7-C9-C10 -3°; hydrogen bond O8-H···O5 2.07 Å	0.32
4	C2-C3-C4-O5 -144°; C3-C4-C6-C7 108°; C4-C6-C7-O8 65°; C6-C7-O8-H18 -37°; C6-C7-C9-C10 118°; hydrogen bond O8-H···O5 2.03 Å	0.41
5	C2-C3-C4-O5 -143°; C3-C4-C6-C7 156°; C4-C6-C7-O8 61°; C6-C7-O8-H18 -57°; C6-C7-C9-C10 -11°; hydrogen bond O8-H···O5 2.00 Å	1.06

CS(=O)(=O)CC(=O)NCCF:

conformer	shape	energy above the lowest (kcal/mol)
1	C1-S2-C5-C6 -54°; S2-C5-C6-O7 125°; C5-C6-N8-C9 170°; C6-N8-C9-C10 -106°; N8-C9-C10-F11 61°; hydrogen bond N8-H···O4 2.08 Å	0.00
2	C1-S2-C5-C6 57°; S2-C5-C6-O7 -135°; C5-C6-N8-C9 176°; C6-N8-C9-C10 -81°; N8-C9-C10-F11 -64°; hydrogen bond N8-H···O4 2.09 Å	0.23
3	C1-S2-C5-C6 70°; S2-C5-C6-O7 -79°; C5-C6-N8-C9 -168°; C6-N8-C9-C10 103°; N8-C9-C10-F11 63°	0.56
4	C1-S2-C5-C6 -67°; S2-C5-C6-O7 81°; C5-C6-N8-C9 177°; C6-N8-C9-C10 85°; N8-C9-C10-F11 64°	0.91
5	C1-S2-C5-C6 -179°; S2-C5-C6-O7 138°; C5-C6-N8-C9 -179°; C6-N8-C9-C10 82°; N8-C9-C10-F11 65°; hydrogen bond N8-H···O4 2.10 Å	1.49